## Calculated reaction thermochemistry (isolated molecules, 298.15 K, ±0.02 eV)

| reaction | heat of reaction (eV) | ΔG (eV) | log10 K |
| --- | --- | --- | --- |
| N#Cc1ccc(C2C=COC2)cc1 + Cl -> N#Cc1ccc(C2COCC2Cl)cc1 | -0.455 | 0.028 | -0.5 |
| N#Cc1ccc(C2C=COC2)cc1 + C -> C#N + Cc1ccc(C2C=COC2)cc1 | 0.402 | 0.354 | -6.0 |
| N#Cc1ccc(C2C=COC2)cc1 + ClCl -> N#Cc1ccc(C2C=COC2)cc1Cl + Cl | -1.189 | -1.159 | 19.6 |
| N#Cc1ccc(C2C=COC2)cc1 + Cl -> N#Cc1ccc(C2COC(Cl)C2)cc1 | -0.671 | -0.179 | 3.0 |
| NC1C=COC1 + O -> NC1COC(O)C1 | -0.709 | -0.187 | 3.2 |
| NC1C=COC1 + BrBr -> NC1COC(Br)C1Br | -1.255 | -0.753 | 12.7 |
| NC1C=COC1 + ClCl -> NC1C=COC1Cl + Cl | -1.396 | -1.359 | 23.0 |
| NC1C=COC1 + Br -> NC1COC(Br)C1 | -0.750 | -0.267 | 4.5 |
| NCC1C=COC1 + O -> NCC1COC(O)C1 | -0.662 | -0.183 | 3.1 |
| NCC1C=COC1 + Cl -> NCC1COC(Cl)C1 | -0.700 | -0.238 | 4.0 |
| NCC1C=COC1 + Br -> NCC1COCC1Br | -0.549 | -0.068 | 1.1 |
| NCC1C=COC1 + Br -> NCC1COC(Br)C1 | -0.774 | -0.311 | 5.3 |